Geometry and vibrations of CC(=O)OCC#CCN, C6H9NO2 (computed, isolated molecules, Å, at the energy minimum)

Vibrational wavenumbers, cm⁻¹: 14, 42, 55, 80, 123, 153, 242, 275, 310, 335, 404, 491, 559, 606, 672, 768, 848, 890, 924, 992, 1051, 1066, 1072, 1108, 1163, 1194, 1267, 1312, 1370, 1395, 1398, 1418, 1481, 1484, 1487, 1488, 1672, 1808, 2308, 3063, 3067, 3085, 3103, 3141, 3143, 3183, 3504, 3585
Zero-point energy: 91.8 kcal/mol
Entropy at 298.15 K (vibrations below 60 cm^-1 counted as 60): 432.6 J/(mol K)
Rotational constants (GHz): 3.082, 0.721, 0.653

18
C6H9NO2
H -1.570 -1.763 3.300
H 1.069 2.611 -2.392
O 0.013 0.687 2.079
C -1.727 -0.835 2.756
H -2.495 -1.017 2.005
H -0.575 0.381 -3.317
H -2.051 -0.047 3.426
N 0.211 2.224 -2.762
C 1.260 -1.135 0.644
C 0.938 -0.478 -0.618
O 0.083 -1.457 1.400
H 1.744 -2.091 0.464
C 0.353 0.778 -2.906
H 1.128 0.580 -3.646
H -0.503 2.424 -2.073
H 1.912 -0.502 1.242
C -0.465 -0.417 2.066
C 0.676 0.055 -1.669